# Computed bonds broken and formed (gas phase, 298.15 K, bond dissociation enthalpies in kcal/mol, from a machine-learned potential, ±0.6 kcal/mol)

CP(C)NC(Cc1ccccc1)C(=O)O + F → O=C(O)C(Cc1ccccc1)NF + CPC: ΔH 65.2 kcal/mol
  broken: N-P in CP(C)NC(Cc1ccccc1)C(=O)O 78.7, F-H in F 136.3
  formed: N-F in O=C(O)C(Cc1ccccc1)NF 69.7, P-H in CPC 80.1

CSC(N)C(=O)O + CCl → C + CSC(N)(Cl)C(=O)O: ΔH -4.9 kcal/mol
  broken: H-C in CSC(N)C(=O)O 79.0, C-Cl in CCl 83.6
  formed: H-C in C 104.7, C-Cl in CSC(N)(Cl)C(=O)O 62.8